(CaS)18 clusters by shape (±1.7 kJ/mol), calculated

shape,neighbours per atom,length × width × height (Å),energy above the lowest of the shapes tried (kJ/mol)
hollow cage,3.0,11.8 × 7.8 × 7.2,864
block of 2 × 3 × 6 atoms,4.0,13.8 × 5.6 × 3.1,117
block of 2 × 2 × 9 atoms,3.8,21.6 × 3.0 × 3.0,355
stack of 3 rings of 12 atoms,3.3,10.8 × 10.3 × 5.5,837
stack of 6 rings of 6 atoms,3.7,13.7 × 5.7 × 4.9,296
block of 3 × 3 × 4 atoms,4.2,8.5 × 5.7 × 5.7,0

Lowest (Å):
Ca (0.25, 0.27, 0.34); S (0.04, 0.05, 2.91); Ca (0.15, 0.16, 5.73); S (0.14, 0.14, 8.37); S (0.04, 2.88, 0.04); Ca (0.08, 2.87, 2.92); S (-0.01, 2.87, 5.61); Ca (0.15, 2.86, 8.38); Ca (0.26, 5.49, 0.35); S (0.04, 5.70, 2.92); Ca (0.16, 5.57, 5.75); S (0.15, 5.58, 8.39); S (2.86, 0.05, 0.03); Ca (2.86, 0.08, 2.91); S (2.86, -0.01, 5.61); Ca (2.86, 0.14, 8.38); Ca (2.87, 2.88, 0.11); S (2.87, 2.87, 2.86); Ca (2.87, 2.86, 5.70); S (2.86, 2.85, 8.50); S (2.87, 5.70, 0.05); Ca (2.87, 5.65, 2.93); S (2.87, 5.73, 5.62); Ca (2.86, 5.57, 8.39); Ca (5.47, 0.26, 0.34); S (5.68, 0.04, 2.91); Ca (5.57, 0.15, 5.74); S (5.57, 0.13, 8.38); S (5.69, 2.87, 0.04); Ca (5.65, 2.86, 2.92); S (5.74, 2.86, 5.61); Ca (5.57, 2.85, 8.39); Ca (5.48, 5.48, 0.35); S (5.69, 5.69, 2.93); Ca (5.57, 5.56, 5.75); S (5.58, 5.57, 8.39)